A distorted molecule, calculated positions (nm) and forces (kJ/mol/nm, ±9). Atoms in the order of the SMILES, hydrogens last

CC#C[C@@H](Br)CC[N+](=O)[O-]

Energy above the relaxed shape: 37.5 kJ/mol

atom x y z Fx Fy Fz
C1 0.1517 0.1707 0.1932 11 -10 -10
C2 0.0551 0.0680 0.1565 -25 -16 -15
C3 -0.0238 -0.0163 0.1218 18 17 -2
C4 -0.1135 -0.1148 0.0651 0 -11 -10
Br5 -0.2990 -0.0476 0.0741 -8 11 7
C6 -0.0795 -0.1492 -0.0796 -41 -22 -52
C7 -0.0648 -0.0283 -0.1697 -120 -452 34
N8 0.0705 0.0360 -0.1581 -581 -7363 187
O9 0.0743 0.1481 -0.1613 237 8689 -246
O10 0.1677 -0.0374 -0.1509 532 -885 55
H11 0.1953 0.2137 0.1031 6 2 12
H12 0.2316 0.1285 0.2537 3 2 1
H13 0.1036 0.2501 0.2499 -7 13 9
H14 -0.1169 -0.2051 0.1252 1 -4 12
H15 -0.1580 -0.2133 -0.1195 -5 -12 19
H16 0.0140 -0.2053 -0.0807 -10 27 -7
H17 -0.1369 0.0499 -0.1484 -3 19 14
H18 -0.0717 -0.0570 -0.2744 -6 -7 -5